## Conformers, calculated (isolated molecules, atoms numbered as in the SMILES, hydrogens last, machine-learned potential, ±0.004 eV)

### CC(C)[C@]12C[C@H]3NC[C@@]3(Cl)[C@@H]1CCCO2

| conformer | shape | relative energy (eV) |
| --- | --- | --- |
| 1 | C1-C2-C4-C5 -78°; C2 on C4 axial; C5 on C4 equatorial; C9 on C11 equatorial | 0.000 |
| 2 | C1-C2-C4-C5 40°; C2 on C4 axial; C5 on C4 equatorial; C9 on C11 equatorial | 0.009 |
| 3 | C1-C2-C4-C5 167° | 0.133 |
| 4 | C1-C2-C4-C5 -99° | 0.177 |
| 5 | C1-C2-C4-C5 24°; C2 on C4 axial; C5 on C4 equatorial; C9 on C11 equatorial | 0.203 |

### C#Cc1nc2c(o1)[C@H](Cl)[C@H](/C(CP(C)C)=N/O)C2

| conformer | shape | relative energy (eV) |
| --- | --- | --- |
| 1 | C8-C10-C11-C12 59°; C10-C11-C12-P13 74°; C11-C12-P13-C14 74°; C11-N16-O17-H30 -177° | 0.000 |
| 2 | C8-C10-C11-C12 57°; C10-C11-C12-P13 71°; C11-C12-P13-C14 175°; C11-N16-O17-H30 -177° | 0.001 |
| 3 | C8-C10-C11-C12 -93°; C10-C11-C12-P13 -85°; C11-C12-P13-C14 -175°; C11-N16-O17-H30 178° | 0.064 |

### C#Cc1nc2c(o1)[C@H](Cl)[C@@H](/C(CP(C)C)=N/O)C2

| conformer | shape | relative energy (eV) |
| --- | --- | --- |
| 1 | C8-C10-C11-C12 -164°; C10-C11-C12-P13 79°; C11-C12-P13-C14 177°; C11-N16-O17-H30 -177° | 0.000 |
| 2 | C8-C10-C11-C12 -72°; C10-C11-C12-P13 -79°; C11-C12-P13-C14 179°; C11-N16-O17-H30 179° | 0.008 |
| 3 | C8-C10-C11-C12 -160°; C10-C11-C12-P13 93°; C11-C12-P13-C14 50°; C11-N16-O17-H30 -178° | 0.012 |
| 4 | C8-C10-C11-C12 -139°; C10-C11-C12-P13 -73°; C11-C12-P13-C14 -177°; C11-N16-O17-H30 177° | 0.037 |

### C#Cc1nc2c(o1)[C@H](Cl)[C@@H](/C(CP(C)C)=N\O)C2

| conformer | shape | relative energy (eV) |
| --- | --- | --- |
| 1 | C8-C10-C11-C12 -121°; C10-C11-C12-P13 -65°; C11-C12-P13-C14 -176°; C11-N16-O17-H30 -179° | 0.000 |
| 2 | C8-C10-C11-C12 74°; C10-C11-C12-P13 -86°; C11-C12-P13-C14 175°; C11-N16-O17-H30 -177° | 0.047 |
| 3 | C8-C10-C11-C12 -124°; C10-C11-C12-P13 62°; C11-C12-P13-C14 168°; C11-N16-O17-H30 178° | 0.047 |
| 4 | C8-C10-C11-C12 18°; C10-C11-C12-P13 -86°; C11-C12-P13-C14 -75°; C11-N16-O17-H30 180° | 0.072 |
| 5 | C8-C10-C11-C12 -112°; C10-C11-C12-P13 -89°; C11-C12-P13-C14 -54°; C11-N16-O17-H30 -179° | 0.076 |

### CSCc1ccc(OCN)cc1N

| conformer | shape | relative energy (eV) |
| --- | --- | --- |
| 1 | C1-S2-C3-C4 56°; S2-C3-C4-C5 -112°; C6-C7-O8-C9 -8°; C7-O8-C9-N10 -72°; O8-C9-N10-H23 62° | 0.000 |
| 2 | C1-S2-C3-C4 -56°; S2-C3-C4-C5 113°; C6-C7-O8-C9 0°; C7-O8-C9-N10 -180°; O8-C9-N10-H23 60° | 0.003 |
| 3 | C1-S2-C3-C4 -55°; S2-C3-C4-C5 113°; C6-C7-O8-C9 -7°; C7-O8-C9-N10 -73°; O8-C9-N10-H23 62° | 0.004 |
| 4 | C1-S2-C3-C4 -171°; S2-C3-C4-C5 -107°; C6-C7-O8-C9 -7°; C7-O8-C9-N10 -73°; O8-C9-N10-H23 62° | 0.053 |

### N#C[C@H]1CO[C@H]2[C@H](CSc3ccccc3)CCN[C@H]2C1

| conformer | shape | relative energy (eV) |
| --- | --- | --- |
| 1 | C6-C7-C8-S9 63°; C7-C8-S9-C10 59°; C8-S9-C10-C11 -129°; C2 on C3 axial; C7 on C6 equatorial; N18 on C19 axial; O5 on C6 axial; C8 on C7 axial; C20 on C19 equatorial | 0.000 |
| 2 | C6-C7-C8-S9 168°; C7-C8-S9-C10 -67°; C8-S9-C10-C11 103°; C2 on C3 axial; C7 on C6 equatorial; N18 on C19 axial; O5 on C6 axial; C8 on C7 axial; C20 on C19 equatorial | 0.021 |
| 3 | C6-C7-C8-S9 62°; C7-C8-S9-C10 -180°; C8-S9-C10-C11 -81°; C2 on C3 axial; C7 on C6 equatorial; N18 on C19 axial; O5 on C6 axial; C8 on C7 axial; C20 on C19 equatorial | 0.058 |
| 4 | C6-C7-C8-S9 165°; C7-C8-S9-C10 -65°; C8-S9-C10-C11 -17° | 0.079 |
| 5 | C6-C7-C8-S9 170°; C7-C8-S9-C10 170°; C8-S9-C10-C11 -133°; C2 on C3 axial; C7 on C6 equatorial; N18 on C19 axial; O5 on C6 axial; C8 on C7 axial; C20 on C19 equatorial | 0.084 |